Geometry, calculated (isolated molecules, Å, at the energy minimum)

N#CCCC(=O)O/N=C/c1ccc(N)cc1, C11H11N3O2:

27
N#CCCC(=O)O/N=C/c1ccc(N)cc1 C11H11N3O2
H 3.2088 -0.8813 -1.4595
C -0.3064 4.6407 2.5053
H 3.2193 -4.1982 -2.8535
H -1.8659 3.6195 3.4451
N 3.2381 -3.2013 -2.7281
H 0.8268 -4.2874 -2.5029
H -1.1119 -3.2641 -1.3869
C 1.1712 -0.8298 -0.8174
H -0.9010 2.7196 0.6696
H -2.3036 4.3998 1.9435
H 1.2661 0.1374 -0.3449
H -0.4681 1.9453 2.1622
C 2.2613 -1.4036 -1.4394
O -3.5599 2.0406 2.1052
C -2.5143 1.7076 1.6232
H -2.1649 -1.4881 -0.1526
C 0.9254 -3.3198 -2.0290
N -1.1845 0.2145 0.4410
C -1.5195 3.8273 2.4348
C 2.1549 -2.6593 -2.0551
H 4.1399 -2.8642 -2.4393
C -1.2356 -0.9241 -0.1394
C -1.2525 2.5280 1.6820
O -2.4630 0.5095 0.9811
N 0.6687 5.2600 2.5471
C -0.0633 -1.4900 -0.7893
C -0.1660 -2.7384 -1.4028

Rotational constants (GHz): 1.005, 0.194, 0.163

N#CCCC(=O)O/N=C\c1ccc(N)cc1, C11H11N3O2:

27
N#CCCC(=O)O/N=C\c1ccc(N)cc1 C11H11N3O2
C -1.4458 0.9607 3.0689
H -0.4679 1.5424 4.9084
H 2.7281 -1.8261 -5.1433
N -3.4485 1.2230 5.8731
C -2.5314 1.4733 5.2156
H -2.3525 1.1779 2.5070
O 0.6222 2.0439 2.5245
H 1.3359 0.6744 -0.6018
H -1.8727 -1.5074 -0.5772
H 0.5180 -2.4311 -4.3605
N -1.2061 -0.2367 0.7405
C 1.8466 -0.9570 -3.5292
C 0.6980 -1.7541 -3.5361
C 2.0500 -0.0837 -2.4552
O -0.1323 0.6468 1.0148
H -1.0889 -2.2990 -2.5153
H -1.3642 2.8343 4.1461
C 1.1447 -0.0063 -1.4128
C -1.0431 -0.8355 -0.3828
C -0.0098 -0.8058 -1.4098
C -0.2062 -1.6730 -2.4944
C -1.3814 1.7679 4.3619
H 2.9316 0.5437 -2.4415
C -0.2456 1.2760 2.2165
N 2.7336 -0.9870 -4.5903
H -1.4728 -0.1093 3.2675
H 3.6606 -0.6523 -4.3949

Rotational constants (GHz): 1.957, 0.174, 0.160

OC[C@@H]1CC[C@H](Cc2ccccc2)CC1, C14H20O:

35
OC[C@@H]1CC[C@H](Cc2ccccc2)CC1 C14H20O
H -2.6451 1.1756 -0.7102
H -3.4434 -1.1665 -0.3969
C -0.7466 0.9298 0.2931
C 3.8275 1.1036 -0.7104
C 2.5364 0.6184 -0.8978
H 0.9424 0.2336 1.4524
C -2.2112 0.5457 0.0698
C -1.9199 -3.2931 0.4364
C -2.3865 -0.9283 -0.2842
H 2.3801 -0.4393 -1.0700
H -0.7172 1.9472 0.6949
C 1.6627 2.8356 -0.6508
H 0.2561 -1.7146 0.0656
H 5.0390 2.8399 -0.3498
H -0.5946 0.1860 2.2973
C -0.1164 -0.0014 1.3317
H 0.8205 3.5164 -0.6330
H 0.0674 -0.0388 -1.4752
C 1.4372 1.4751 -0.8691
H -3.4009 -4.5232 0.1234
C 2.9489 3.3265 -0.4640
C 0.0349 0.9567 -1.0306
H -1.4350 -3.9049 1.2038
H -1.4263 -3.4941 -0.5216
H -2.2957 -1.6544 1.7259
C -1.7669 -1.8277 0.7813
C -0.2950 -1.4764 0.9817
H 0.1346 -2.0965 1.7718
H -2.7695 0.7508 0.9879
H -1.9114 -1.1455 -1.2468
H 3.1039 4.3844 -0.3034
H -0.5082 1.5955 -1.7318
O -3.3066 -3.5992 0.3574
H 4.6675 0.4234 -0.7372
C 4.0374 2.4597 -0.4919

Rotational constants (GHz): 1.586, 0.267, 0.247

C[C@H](CCl)c1nnn(C(N)=O)n1, C5H8ClN5O:

20
C[C@H](CCl)c1nnn(C(N)=O)n1 C5H8ClN5O
H 2.3327 0.9714 -0.3395
C 0.3383 0.4008 -0.0711
C -2.8717 -0.4138 -1.0743
H -4.7885 0.1666 -1.2744
C 1.7905 0.1863 0.1970
N -0.4784 -0.5012 -0.5831
N -3.8785 0.4726 -0.9895
N -0.2994 1.5719 0.2137
O -2.9107 -1.5388 -1.4783
H 3.1495 0.3125 1.8692
N -1.6284 0.1600 -0.5981
H 2.0988 -1.2841 -1.3549
C 2.0883 0.4335 1.6716
H 1.7656 1.4254 1.9717
H 3.3320 -1.2843 -0.0859
Cl 1.2283 -0.7226 2.7269
H -3.7276 1.3905 -0.6132
H 1.7322 -1.9730 0.2226
C 2.2671 -1.1747 -0.2860
N -1.5401 1.4011 -0.1245

Rotational constants (GHz): 1.617, 0.444, 0.435

CC(=O)O[C@H](C)[Si](C)(C)C, C7H16O2Si:

26
CC(=O)O[C@H](C)[Si](C)(C)C C7H16O2Si
O 1.3225 0.0208 -2.9054
H -2.1330 2.2531 1.1816
H 2.3288 -2.5573 -1.4635
H 0.7990 -0.6176 2.3094
C -1.6755 -1.6713 0.4326
H 1.3086 1.9995 0.4624
H 3.1212 -1.7989 -2.8688
Si -1.0550 0.0444 0.8169
H -3.1772 0.9404 1.7165
C 2.7314 -1.6326 -1.8710
C -0.0652 0.0414 2.3983
C 0.0606 0.5981 -0.6101
O 1.1051 -0.4127 -0.7052
H 3.5290 -1.2996 -1.2097
H -0.0792 2.7287 -0.3514
H -2.3526 -2.0291 1.2095
H -0.8446 -2.3735 0.3609
H -0.4976 0.5798 -1.5491
H -2.2148 -1.6915 -0.5154
H -0.6702 -0.3071 3.2364
C 0.6959 1.9668 -0.4383
C -2.4782 1.2479 0.9372
H -3.0320 1.3022 -0.0011
H 1.3185 2.2147 -1.2967
H 0.2977 1.0399 2.6453
C 1.6568 -0.5866 -1.9210

Rotational constants (GHz): 1.754, 0.660, 0.608

O=C(CC1CC1)c1ccc(C(F)(F)F)cc1, C12H11F3O:

27
O=C(CC1CC1)c1ccc(C(F)(F)F)cc1 C12H11F3O
C -0.3045 -0.5968 -1.0182
H -3.2620 1.5321 -4.0199
C -2.4262 1.6527 -3.3487
C 1.5896 -0.6787 2.8180
C 0.0079 0.3318 1.3214
O -0.0145 -1.4488 -1.8311
F 2.3105 0.4449 4.7567
C 0.3414 -0.5970 0.3361
H 1.5526 -2.2802 -0.1681
H -0.7380 1.0893 1.1315
H -2.1496 0.3736 -0.6129
C 2.2245 -0.7561 4.1759
C 1.9298 -1.6126 1.8429
H -1.0019 0.7118 -4.7812
F 3.4587 -1.2649 4.1221
H -2.2512 -0.5284 -3.0347
H -0.8772 1.4553 -1.1272
C -1.0772 1.1633 -3.8047
C 0.6298 0.2925 2.5633
H 0.3741 1.0136 3.3256
F 1.5151 -1.5384 5.0023
H -2.4575 2.5464 -2.7424
C -1.3264 0.4780 -1.3270
H -0.2086 1.7280 -3.4980
C -1.8244 0.4191 -2.7404
H 2.6788 -2.3621 2.0520
C 1.3062 -1.5686 0.6065

Rotational constants (GHz): 1.724, 0.190, 0.180